# Bonds broken and formed (calculated, gas phase, 298.15 K, bond dissociation enthalpies in kJ/mol, ±2 kJ/mol)

N#CC(N)CC=O + chlorine (ClCl) → hydrogen chloride (Cl) + N#CC(N)C(Cl)C=O: ΔH -108.2 kJ/mol
  broken: H-C in N#CC(N)CC=O 397.3, Cl-Cl in chlorine (ClCl) 242.0
  formed: H-Cl in hydrogen chloride (Cl) 431.1, C-Cl in N#CC(N)C(Cl)C=O 316.4

N#CC(N)CCc1ccccc1 + methane (C) → CCCc1ccccc1 + N#CCN: ΔH 28.3 kJ/mol
  broken: C-C in N#CC(N)CCc1ccccc1 317.8, C-H in methane (C) 438.0
  formed: C-C in CCCc1ccccc1 376.6, C-H in N#CCN 350.9

N#CC(N)CO + chlorine (ClCl) → N#CC(N)(Cl)CO + hydrogen chloride (Cl): ΔH -117.5 kJ/mol
  broken: C-H in N#CC(N)CO 350.1, Cl-Cl in chlorine (ClCl) 242.0
  formed: C-Cl in N#CC(N)(Cl)CO 278.5, H-Cl in hydrogen chloride (Cl) 431.1

N#CC(N)Cc1ccc(N)cc1 + hydrogen chloride (Cl) → N#CC(N)(Cl)Cc1ccc(N)cc1 + hydrogen ([H][H]): ΔH 60.9 kJ/mol
  broken: C-H in N#CC(N)Cc1ccc(N)cc1 347.7, Cl-H in hydrogen chloride (Cl) 431.1
  formed: C-Cl in N#CC(N)(Cl)Cc1ccc(N)cc1 282.5, H-H in hydrogen ([H][H]) 435.4